## Reaction enthalpies from bond strengths (computed, isolated molecules, 298.15 K, bond dissociation enthalpies in kJ/mol, ±1.9 kJ/mol)

O=C(O)CC#[N+][O-] + OO (hydrogen peroxide) -> O=C(O)O + [O-][N+]#CCO: ΔH -267.1 kJ/mol
  broken: C-C in O=C(O)CC#[N+][O-] 313.4, O-O in OO (hydrogen peroxide) 209.5
  formed: C-O in O=C(O)O 465.2, C-O in [O-][N+]#CCO 324.8

O=[N+]([O-])C#[N+][O-] + F (hydrogen fluoride) -> [O-][N+]#CF + O=[NH+][O-]: ΔH 61.2 kJ/mol
  broken: C-N in O=[N+]([O-])C#[N+][O-] 166.8, F-H in F (hydrogen fluoride) 570.3
  formed: C-F in [O-][N+]#CF 381.4, N-H in O=[NH+][O-] 294.5